A relaxed molecule: calculated positions (Å); atoms in the order of the SMILES, hydrogens last

# C=C(CO/C=C\[SiH3])C(N)=O

| atom | x (Å) | y (Å) | z (Å) |
| --- | --- | --- | --- |
| C1 | -0.002 | -0.734 | 2.847 |
| C2 | 0.618 | -0.447 | 1.701 |
| C3 | 0.671 | 0.956 | 1.171 |
| O4 | 0.115 | 1.080 | -0.145 |
| C5 | -1.228 | 0.866 | -0.222 |
| C6 | -1.836 | 0.722 | -1.401 |
| Si7 | -0.939 | 0.733 | -3.021 |
| C8 | 1.308 | -1.567 | 0.969 |
| N9 | 1.737 | -1.267 | -0.285 |
| O10 | 1.494 | -2.652 | 1.487 |
| H11 | -0.511 | 0.033 | 3.415 |
| H12 | 0.010 | -1.746 | 3.226 |
| H13 | 0.149 | 1.629 | 1.853 |
| H14 | 1.699 | 1.297 | 1.064 |
| H15 | -1.743 | 0.834 | 0.732 |
| H16 | -2.910 | 0.594 | -1.362 |
| H17 | -0.649 | 2.106 | -3.481 |
| H18 | 0.344 | 0.008 | -2.909 |
| H19 | -1.773 | 0.064 | -4.037 |
| H20 | 2.103 | -2.032 | -0.822 |
| H21 | 1.344 | -0.481 | -0.778 |

Angles: C1–C2–C3 121°, C1–C2–C8 118°, C3–C2–C8 121°, C2–C3–O4 113°, C3–O4–C5 115°, O4–C5–C6 121°, C5–C6–Si7 123°, C2–C8–N9 115°, C2–C8–O10 122°, N9–C8–O10 123°